Vibrations of CC(=O)C/C=C/C=C/C=C\c1ccccc1, C15H16O (computed, isolated molecules, harmonic)

Harmonic vibrations (cm^-1): 19, 30, 40, 44, 57, 102, 130, 137, 171, 205, 222, 269, 284, 327, 381, 413, 421, 457, 464, 522, 542, 556, 608, 626, 697, 714, 746, 782, 794, 829, 850, 862, 896, 901, 939, 959, 979, 990, 992, 1006, 1016, 1029, 1043, 1049, 1083, 1100, 1109, 1153, 1172, 1187, 1200, 1213, 1236, 1260, 1274, 1298, 1323, 1326, 1332, 1351, 1357, 1394, 1446, 1470, 1479, 1480, 1486, 1530, 1616, 1631, 1651, 1672, 1689, 1776, 3042, 3052, 3112, 3114, 3135, 3144, 3145, 3153, 3164, 3166, 3170, 3174, 3182, 3191, 3199, 3208
Zero-point energy: 698.3 kJ/mol
Entropy at 298.15 K (vibrations below 60 cm^-1 counted as 60): 539.0 J/(mol K)
Rotational constants (GHz): 1.243, 0.148, 0.142